# Effects of one substituent (computed, gas phase, 298.15 K, ±0.02 eV)

## Bond dissociation enthalpy

| substituent | molecule | product | bond dissociation enthalpy (eV) |
| --- | --- | --- | --- |
| bromo | O=CN1CCC(Br)C1 | O=CN1C[CH]C(Br)C1 + [H] | 4.193 |
| methylsulfonyl | CS(=O)(=O)C1CCN(C=O)C1 | CS(=O)(=O)C1[CH]CN(C=O)C1 + [H] | 4.215 |
| methylthio | CSC1CCN(C=O)C1 | CSC1[CH]CN(C=O)C1 + [H] | 4.229 |
| tert-butyl | CC(C)(C)C1CCN(C=O)C1 | CC(C)(C)C1[CH]CN(C=O)C1 + [H] | 4.252 |
| formyl | O=CC1CCN(C=O)C1 | O=CC1[CH]CN(C=O)C1 + [H] | 4.277 |
| mercapto | O=CN1CCC(S)C1 | O=CN1C[CH]C(S)C1 + [H] | 4.277 |
| chloro | O=CN1CCC(Cl)C1 | O=CN1C[CH]C(Cl)C1 + [H] | 4.279 |
| phenyl | O=CN1CCC(c2ccccc2)C1 | O=CN1C[CH]C(c2ccccc2)C1 + [H] | 4.280 |
| H | O=CN1CCCC1 | O=CN1C[CH]CC1 + [H] | 4.281 |
| hydroxymethyl | O=CN1CCC(CO)C1 | O=CN1C[CH]C(CO)C1 + [H] | 4.294 |
| cyclopropyl | O=CN1CCC(C2CC2)C1 | O=CN1C[CH]C(C2CC2)C1 + [H] | 4.296 |
| nitro | O=CN1CCC([N+](=O)[O-])C1 | O=CN1C[CH]C([N+](=O)[O-])C1 + [H] | 4.297 |
| benzyl | O=CN1CCC(Cc2ccccc2)C1 | O=CN1C[CH]C(Cc2ccccc2)C1 + [H] | 4.298 |
| acetyl | CC(=O)C1CCN(C=O)C1 | CC(=O)C1[CH]CN(C=O)C1 + [H] | 4.299 |
| acetamido | CC(=O)NC1CCN(C=O)C1 | CC(=O)NC1[CH]CN(C=O)C1 + [H] | 4.301 |
| methyl | CC1CCN(C=O)C1 | CC1[CH]CN(C=O)C1 + [H] | 4.305 |
| carbamoyl | NC(=O)C1CCN(C=O)C1 | NC(=O)C1[CH]CN(C=O)C1 + [H] | 4.308 |
| vinyl | C=CC1CCN(C=O)C1 | C=CC1[CH]CN(C=O)C1 + [H] | 4.311 |
| isopropyl | CC(C)C1CCN(C=O)C1 | CC(C)C1[CH]CN(C=O)C1 + [H] | 4.311 |
| aminomethyl | NCC1CCN(C=O)C1 | NCC1[CH]CN(C=O)C1 + [H] | 4.311 |
| methoxycarbonyl | COC(=O)C1CCN(C=O)C1 | COC(=O)C1[CH]CN(C=O)C1 + [H] | 4.312 |
| trifluoromethyl | O=CN1CCC(C(F)(F)F)C1 | O=CN1C[CH]C(C(F)(F)F)C1 + [H] | 4.318 |
| ethyl | CCC1CCN(C=O)C1 | CCC1[CH]CN(C=O)C1 + [H] | 4.318 |
| amino | NC1CCN(C=O)C1 | NC1[CH]CN(C=O)C1 + [H] | 4.320 |
| cyano | N#CC1CCN(C=O)C1 | N#CC1[CH]CN(C=O)C1 + [H] | 4.333 |
| carboxy | O=CN1CCC(C(=O)O)C1 | O=CN1C[CH]C(C(=O)O)C1 + [H] | 4.333 |
| fluoro | O=CN1CCC(F)C1 | O=CN1C[CH]C(F)C1 + [H] | 4.340 |
| dimethylamino | CN(C)C1CCN(C=O)C1 | CN(C)C1[CH]CN(C=O)C1 + [H] | 4.342 |
| ethynyl | C#CC1CCN(C=O)C1 | C#CC1[CH]CN(C=O)C1 + [H] | 4.353 |
| acetoxy | CC(=O)OC1CCN(C=O)C1 | CC(=O)OC1[CH]CN(C=O)C1 + [H] | 4.354 |
| methoxy | COC1CCN(C=O)C1 | COC1[CH]CN(C=O)C1 + [H] | 4.366 |
| hydroxy | O=CN1CCC(O)C1 | O=CN1C[CH]C(O)C1 + [H] | 4.390 |

| substituent | molecule | product | bond dissociation enthalpy (eV) |
| --- | --- | --- | --- |
| carbamoyl | Cc1cccc2ccc(C(N)=O)cc12 | Cc1cccc2c[c]c(C(N)=O)cc12 + [H] | 4.807 |
| dimethylamino | Cc1cccc2ccc(N(C)C)cc12 | Cc1cccc2c[c]c(N(C)C)cc12 + [H] | 4.816 |
| tert-butyl | Cc1cccc2ccc(C(C)(C)C)cc12 | Cc1cccc2c[c]c(C(C)(C)C)cc12 + [H] | 4.829 |
| methylthio | CSc1ccc2cccc(C)c2c1 | CSc1[c]cc2cccc(C)c2c1 + [H] | 4.854 |
| isopropyl | Cc1cccc2ccc(C(C)C)cc12 | Cc1cccc2c[c]c(C(C)C)cc12 + [H] | 4.858 |
| cyclopropyl | Cc1cccc2ccc(C3CC3)cc12 | Cc1cccc2c[c]c(C3CC3)cc12 + [H] | 4.859 |
| vinyl | C=Cc1ccc2cccc(C)c2c1 | C=Cc1[c]cc2cccc(C)c2c1 + [H] | 4.867 |
| acetyl | CC(=O)c1ccc2cccc(C)c2c1 | CC(=O)c1[c]cc2cccc(C)c2c1 + [H] | 4.873 |
| ethyl | CCc1ccc2cccc(C)c2c1 | CCc1[c]cc2cccc(C)c2c1 + [H] | 4.878 |
| benzyl | Cc1cccc2ccc(Cc3ccccc3)cc12 | Cc1cccc2c[c]c(Cc3ccccc3)cc12 + [H] | 4.880 |
| phenyl | Cc1cccc2ccc(-c3ccccc3)cc12 | Cc1cccc2c[c]c(-c3ccccc3)cc12 + [H] | 4.881 |
| aminomethyl | Cc1cccc2ccc(CN)cc12 | Cc1cccc2c[c]c(CN)cc12 + [H] | 4.881 |
| methyl | Cc1ccc2cccc(C)c2c1 | Cc1[c]cc2cccc(C)c2c1 + [H] | 4.882 |
| H | Cc1cccc2ccccc12 (1-methylnaphthalene) | Cc1cccc2c[c]ccc12 + [H] | 4.892 |
| acetamido | CC(=O)Nc1ccc2cccc(C)c2c1 | CC(=O)Nc1[c]cc2cccc(C)c2c1 + [H] | 4.894 |
| mercapto | Cc1cccc2ccc(S)cc12 | Cc1cccc2c[c]c(S)cc12 + [H] | 4.898 |
| amino | Cc1cccc2ccc(N)cc12 | Cc1cccc2c[c]c(N)cc12 + [H] | 4.906 |
| hydroxymethyl | Cc1cccc2ccc(CO)cc12 | Cc1cccc2c[c]c(CO)cc12 + [H] | 4.912 |
| hydroxy | Cc1cccc2ccc(O)cc12 | Cc1cccc2c[c]c(O)cc12 + [H] | 4.926 |
| methoxy | COc1ccc2cccc(C)c2c1 | COc1[c]cc2cccc(C)c2c1 + [H] | 4.938 |
| methoxycarbonyl | COC(=O)c1ccc2cccc(C)c2c1 | COC(=O)c1[c]cc2cccc(C)c2c1 + [H] | 4.939 |
| ethynyl | C#Cc1ccc2cccc(C)c2c1 | C#Cc1[c]cc2cccc(C)c2c1 + [H] | 4.947 |
| carboxy | Cc1cccc2ccc(C(=O)O)cc12 | Cc1cccc2c[c]c(C(=O)O)cc12 + [H] | 4.950 |
| acetoxy | CC(=O)Oc1ccc2cccc(C)c2c1 | CC(=O)Oc1[c]cc2cccc(C)c2c1 + [H] | 4.951 |
| formyl | Cc1cccc2ccc(C=O)cc12 | Cc1cccc2c[c]c(C=O)cc12 + [H] | 4.952 |
| bromo | Cc1cccc2ccc(Br)cc12 | Cc1cccc2c[c]c(Br)cc12 + [H] | 4.952 |
| trifluoromethyl | Cc1cccc2ccc(C(F)(F)F)cc12 | Cc1cccc2c[c]c(C(F)(F)F)cc12 + [H] | 4.956 |
| methylsulfonyl | Cc1cccc2ccc(S(C)(=O)=O)cc12 | Cc1cccc2c[c]c(S(C)(=O)=O)cc12 + [H] | 4.963 |
| chloro | Cc1cccc2ccc(Cl)cc12 | Cc1cccc2c[c]c(Cl)cc12 + [H] | 4.969 |
| cyano | Cc1cccc2ccc(C#N)cc12 | Cc1cccc2c[c]c(C#N)cc12 + [H] | 4.973 |
| fluoro | Cc1cccc2ccc(F)cc12 | Cc1cccc2c[c]c(F)cc12 + [H] | 4.995 |
| nitro | Cc1cccc2ccc([N+](=O)[O-])cc12 | Cc1cccc2c[c]c([N+](=O)[O-])cc12 + [H] | 5.015 |

## Proton affinity

| substituent | molecule | product | proton affinity (eV) |
| --- | --- | --- | --- |
| nitro | CSc1cccc(NC[N+](=O)[O-])c1 | CSc1cccc([NH2+]C[N+](=O)[O-])c1 | 8.790 |
| cyano | CSc1cccc(NCC#N)c1 | CSc1cccc([NH2+]CC#N)c1 | 8.962 |
| fluoro | CSc1cccc(NCF)c1 | CSc1cccc([NH2+]CF)c1 | 9.064 |
| bromo | CSc1cccc(NCBr)c1 | CSc1cccc([NH2+]CBr)c1 | 9.071 |
| chloro | CSc1cccc(NCCl)c1 | CSc1cccc([NH2+]CCl)c1 | 9.088 |
| trifluoromethyl | CSc1cccc(NCC(F)(F)F)c1 | CSc1cccc([NH2+]CC(F)(F)F)c1 | 9.141 |
| methylsulfonyl | CSc1cccc(NCS(C)(=O)=O)c1 | CSc1cccc([NH2+]CS(C)(=O)=O)c1 | 9.169 |
| mercapto | CSc1cccc(NCS)c1 | CSc1cccc([NH2+]CS)c1 | 9.365 |
| hydroxy | CSc1cccc(NCO)c1 | CSc1cccc([NH2+]CO)c1 | 9.374 |
| formyl | CSc1cccc(NCC=O)c1 | CSc1cccc([NH2+]CC=O)c1 | 9.397 |
| acetoxy | CSc1cccc(NCOC(C)=O)c1 | CSc1cccc([NH2+]COC(C)=O)c1 | 9.426 |
| carboxy | CSc1cccc(NCC(=O)O)c1 | CSc1cccc([NH2+]CC(=O)O)c1 | 9.428 |
| methoxy | COCNc1cccc(SC)c1 | COC[NH2+]c1cccc(SC)c1 | 9.458 |
| ethynyl | C#CCNc1cccc(SC)c1 | C#CC[NH2+]c1cccc(SC)c1 | 9.494 |
| methylthio | CSCNc1cccc(SC)c1 | CSC[NH2+]c1cccc(SC)c1 | 9.534 |
| H | CNc1cccc(SC)c1 | C[NH2+]c1cccc(SC)c1 | 9.553 |
| methoxycarbonyl | COC(=O)CNc1cccc(SC)c1 | COC(=O)C[NH2+]c1cccc(SC)c1 | 9.562 |
| acetyl | CSc1cccc(NCC(C)=O)c1 | CSc1cccc([NH2+]CC(C)=O)c1 | 9.577 |
| carbamoyl | CSc1cccc(NCC(N)=O)c1 | CSc1cccc([NH2+]CC(N)=O)c1 | 9.605 |
| methyl | CCNc1cccc(SC)c1 | CC[NH2+]c1cccc(SC)c1 | 9.630 |
| vinyl | C=CCNc1cccc(SC)c1 | C=CC[NH2+]c1cccc(SC)c1 | 9.647 |
| ethyl | CCCNc1cccc(SC)c1 | CCC[NH2+]c1cccc(SC)c1 | 9.674 |
| amino | CSc1cccc(NCN)c1 | CSc1cccc([NH2+]CN)c1 | 9.688 |
| dimethylamino | CSc1cccc(NCN(C)C)c1 | CSc1cccc([NH2+]CN(C)C)c1 | 9.689 |
| phenyl | CSc1cccc(NCc2ccccc2)c1 | CSc1cccc([NH2+]Cc2ccccc2)c1 | 9.690 |
| isopropyl | CSc1cccc(NCC(C)C)c1 | CSc1cccc([NH2+]CC(C)C)c1 | 9.702 |
| acetamido | CSc1cccc(NCNC(C)=O)c1 | CSc1cccc([NH2+]CNC(C)=O)c1 | 9.735 |
| cyclopropyl | CSc1cccc(NCC2CC2)c1 | CSc1cccc([NH2+]CC2CC2)c1 | 9.752 |
| hydroxymethyl | CSc1cccc(NCCO)c1 | CSc1cccc([NH2+]CCO)c1 | 9.769 |
| tert-butyl | CSc1cccc(NCC(C)(C)C)c1 | CSc1cccc([NH2+]CC(C)(C)C)c1 | 9.770 |
| benzyl | CSc1cccc(NCCc2ccccc2)c1 | CSc1cccc([NH2+]CCc2ccccc2)c1 | 9.791 |
| aminomethyl | CSc1cccc(NCCN)c1 | CSc1cccc([NH2+]CCN)c1 | 9.916 |